Computed geometry and vibrations of CC(=O)N[C@@H]1CC[C@@H]2S[C@@H](N[C@@H]3CN3)OC[C@H]2O1, C11H19N3O3S (isolated molecules, Å, at the energy minimum):

37
C11H19N3O3S
C 4.245 1.808 -3.076
C 2.749 1.998 -3.027
O 2.175 2.855 -3.676
N 2.075 1.141 -2.209
C 0.618 1.040 -2.278
C -0.063 2.225 -1.610
C 0.101 2.184 -0.096
C -0.383 0.832 0.401
S -0.127 0.679 2.188
C -0.618 -1.066 2.334
N -2.044 -1.199 2.115
C -2.532 -2.487 2.490
C -3.833 -2.629 3.152
N -2.585 -2.801 3.927
O 0.085 -1.915 1.466
C -0.116 -1.652 0.085
C 0.389 -0.274 -0.298
O 0.234 -0.193 -1.713
H 4.632 1.317 -2.186
H 4.490 1.203 -3.948
H 4.715 2.779 -3.196
H 2.557 0.315 -1.897
H 0.322 0.990 -3.325
H 0.348 3.138 -2.037
H -1.123 2.179 -1.868
H 1.152 2.313 0.174
H -0.461 2.991 0.374
H -1.446 0.709 0.183
H -0.316 -1.376 3.337
H -2.527 -0.468 2.620
H -2.206 -3.277 1.827
H -4.392 -1.740 3.405
H -4.432 -3.501 2.929
H -2.406 -3.787 4.078
H -1.172 -1.731 -0.180
H 0.447 -2.414 -0.448
H 1.445 -0.186 -0.015

Harmonic vibrations (cm^-1): 30, 38, 51, 54, 60, 73, 105, 127, 162, 183, 227, 244, 261, 306, 326, 332, 377, 382, 405, 427, 444, 474, 481, 498, 510, 554, 616, 636, 647, 711, 773, 797, 815, 826, 875, 879, 881, 924, 937, 953, 973, 975, 980, 1002, 1011, 1041, 1057, 1060, 1064, 1091, 1116, 1123, 1133, 1146, 1154, 1173, 1180, 1208, 1228, 1250, 1270, 1277, 1280, 1288, 1292, 1305, 1324, 1344, 1367, 1373, 1375, 1382, 1394, 1403, 1405, 1414, 1425, 1476, 1490, 1494, 1496, 1500, 1504, 1522, 1526, 1748, 3002, 3040, 3052, 3053, 3055, 3055, 3060, 3083, 3097, 3126, 3129, 3130, 3132, 3163, 3176, 3220, 3518, 3552, 3628
Zero-point energy: 8.512 eV
Entropy at 298.15 K (vibrations below 60 cm^-1 counted as 60): 569.5 J/(mol K)
Rotational constants (GHz): 1.117, 0.163, 0.160